Calculated conformers (gas phase, atoms numbered as in the SMILES, hydrogens last, ±0.4 kJ/mol)

**N#C[C@]12C[C@]13SCC[C@@H]3C[C@H]2CN**

conformer	shape	energy above the lowest (kJ/mol)
1	C10-C11-C12-N13 62°; C11-C12-N13-H26 77°	0.0
2	C10-C11-C12-N13 -178°; C11-C12-N13-H26 58°	1.1
3	C10-C11-C12-N13 176°; C11-C12-N13-H26 -179°	6.1
4	C10-C11-C12-N13 63°; C11-C12-N13-H26 -61°	7.1
5	C10-C11-C12-N13 174°; C11-C12-N13-H26 61°	14.5

**N#C[C@]12C[C@]3(S(N)(=O)=O)[C@@H](F)C[C@]13N[C@H](O)S2**

conformer	shape	energy above the lowest (kJ/mol)
1	C4-C5-S6-N7 163°; C5-S6-N7-H20 90°; N14-C15-O16-H27 -53°	0.0
2	C4-C5-S6-N7 171°; C5-S6-N7-H20 -137°; N14-C15-O16-H27 -159°; hydrogen bond N14-H···O9 2.23 Å	11.1
3	C4-C5-S6-N7 42°; C5-S6-N7-H20 127°; N14-C15-O16-H27 -51°	13.1
4	C4-C5-S6-N7 171°; C5-S6-N7-H20 -139°; N14-C15-O16-H27 49°; hydrogen bond N14-H···O9 2.23 Å	13.6
5	C4-C5-S6-N7 52°; C5-S6-N7-H20 -78°; N14-C15-O16-H27 -171°	20.4

**N#C[C@]12C[C@@]3(S(N)(=O)=O)[C@H](F)C[C@@]13N[C@H](O)S2**

conformer	shape	energy above the lowest (kJ/mol)
1	C4-C5-S6-N7 -153°; C5-S6-N7-H20 -62°; N14-C15-O16-H27 -53°	0.0
2	C4-C5-S6-N7 -156°; C5-S6-N7-H20 124°; N14-C15-O16-H27 -51°	2.3
3	C4-C5-S6-N7 -28°; C5-S6-N7-H20 130°; N14-C15-O16-H27 -47°	3.3
4	C4-C5-S6-N7 95°; C5-S6-N7-H20 99°; N14-C15-O16-H27 -48°	6.6